Enthalpies of isomers, computed (gas phase, 298.15 K)

**C14H20N2S (±3 kJ/mol)**

isomer                               ΔH relative to the lowest isomer listed (kJ/mol)
c1ncc2c(n1)C[C@@H]1CCCCS[C@@H]1CCC2  0
c1cc(C[C@@]23CCCSC[C@@H]2CCN3)ccn1   23
C[C@@H]1CC[C@H](/N=C/c2ccccc2)CNCS1  69

**C11H18F2N2O3S (±1.2 kJ/mol)**

isomer                                                ΔH relative to the lowest isomer listed (kJ/mol)
COC(=O)[C@@]1(C(F)F)N[C@@H]2C[C@@](C)(O)N[C@H]2CCS1   0
COC(=O)[C@@]1(C(F)F)N[C@@H]2C[C@](C)(O)N[C@H]2CCS1    2
COC(=O)[C@@]1(C(F)F)N[C@@H]2C[C@@](C)(O)N[C@@H]2CCS1  7
COC(=O)[C@@]1(C(F)F)N[C@@H]2C[C@](C)(O)N[C@@H]2CCS1   9

**C15H17BrClN5O2 (±1.4 kJ/mol)**

isomer                                                           ΔH relative to the lowest isomer listed (kJ/mol)
Cl[C@@H]1O[C@@H](OCn2cccn2)CC[C@@H](Br)[C@@H]2c3cnnnc3C[C@@H]21  0
Cl[C@@H]1O[C@@H](OCn2cccn2)CC[C@@H](Br)[C@H]2c3cnnnc3C[C@@H]21   2
Cl[C@@H]1O[C@@H](OCn2cccn2)CC[C@H](Br)[C@H]2c3cnnnc3C[C@H]21     7
Cl[C@@H]1O[C@@H](OCn2cccn2)CC[C@@H](Br)[C@@H]2c3cnnnc3C[C@H]21   8

**C12H13NO3 (±1.1 kJ/mol)**

isomer                                      ΔH relative to the lowest isomer listed (kJ/mol)
Nc1ccc([C@@H]2COC(=O)[C@H]2[C@@H]2CO2)cc1   0
Nc1ccc([C@@H]2COC(=O)[C@@H]2[C@@H]2CO2)cc1  2
Nc1ccc([C@@H]2COC(=O)[C@H]2[C@H]2CO2)cc1    2
Nc1ccc([C@@H]2COC(=O)[C@@H]2[C@H]2CO2)cc1   3

**C13H19N3O2S2 (±1.3 kJ/mol)**

isomer                                  ΔH relative to the lowest isomer listed (kJ/mol)
O=C[C@@]1(CO)CCC[C@H](NCc2ccnnc2S)SC1   0
O=C[C@@]1(CO)CCC[C@@H](NCc2ccnnc2S)SC1  6

**C3H7F3Si (±1.4 kJ/mol)**

isomer                 ΔH relative to the lowest isomer listed (kJ/mol)
C[SiH2]CC(F)(F)F       0
FC(F)[C@@H](F)C[SiH3]  105